Geometry, calculated (isolated molecules, Å, at the energy minimum):

34
C10H17FN2O2S2
H -1.903 -0.616 1.247
N 0.296 1.293 -3.831
H 1.183 0.052 3.713
H 1.427 -1.436 1.958
C -0.189 2.466 1.607
H 2.037 0.054 1.256
H -0.427 0.003 3.055
C 0.674 -1.420 -0.744
C 0.592 0.334 2.841
F -0.919 -2.239 1.884
H 0.925 1.207 -4.616
H 1.655 0.308 -1.705
C 0.157 -0.620 0.491
S 0.535 2.225 -0.035
C 0.651 -0.093 -1.571
C -1.151 -1.312 0.874
H -0.250 3.547 1.730
O -1.498 -0.223 -3.042
C 0.626 1.856 2.740
H 0.251 2.268 3.681
C -0.122 0.607 -0.442
C 1.136 -0.437 1.633
H -0.530 1.835 -4.034
H -2.165 -1.350 -1.020
H 1.660 2.193 2.638
H 1.672 -1.848 -0.676
H -1.185 0.692 -0.676
N -0.317 -2.442 -0.984
O 0.639 -1.172 -3.903
H -1.213 2.085 1.593
C -1.585 -2.031 -0.388
H -0.388 -2.724 -1.951
S -0.074 -0.165 -3.179
H -2.200 -2.895 -0.144
SMILES: NS(=O)(=O)[C@@H]1[C@@H]2NC[C@@H](F)[C@@]23CCCCS[C@@H]13

34
C10H17FN2O2S2
H 1.726 2.360 1.136
S 2.209 0.271 0.030
H 0.542 -1.479 2.437
H 0.765 -2.316 0.419
H 1.745 -2.291 -3.137
C -1.200 -1.290 0.337
C 0.805 2.645 -0.791
C -0.414 0.366 1.914
H -2.365 1.493 0.251
H -0.547 2.993 0.843
H 1.914 -3.721 -2.259
F -1.487 1.085 2.453
H 0.495 0.910 2.158
H -0.757 -1.027 3.544
C -1.402 1.338 -0.235
N 1.588 -2.766 -2.261
O -0.435 -3.960 -1.437
H 2.872 2.504 -0.186
H 0.817 2.167 -1.773
C -0.454 -1.037 2.501
C -0.611 2.648 -0.192
C -0.661 0.187 0.413
C 0.559 -0.252 -0.431
H -1.603 1.065 -1.275
C 1.914 2.073 0.100
O -0.667 -1.833 -2.717
C 0.162 -1.729 -0.270
H 0.370 0.043 -1.462
H -2.057 -1.469 -0.307
H -2.337 -1.610 1.977
H 1.075 3.689 -0.964
S 0.027 -2.651 -1.768
H -1.194 3.401 -0.726
N -1.391 -1.808 1.677
SMILES: NS(=O)(=O)[C@@H]1[C@H]2NC[C@H](F)[C@]23CCCCS[C@@H]13